# Calculated enthalpies of isomers (isolated molecules, 298.15 K, ±1.5 kJ/mol)

## C4H3NO4

| isomer | relative enthalpy (kJ/mol) |
| --- | --- |
| N#CC(C(=O)O)C(=O)O | 0 |
| O=C(O)c1coc(O)n1 | 24 |
| O=[N+]([O-])c1ccc(O)o1 | 388 |
| C=CC(=O)C(=O)[N+](=O)[O-] | 435 |
| O=C(O)C#CC[N+](=O)[O-] | 450 |

## C16H13N5O

| isomer | relative enthalpy (kJ/mol) |
| --- | --- |
| O=C(Nc1ccncc1)c1nn[nH]c1/C=C/c1ccccc1 | 0 |
| O=C(Nc1ccncc1)c1nn[nH]c1/C=C\c1ccccc1 | 6 |